Relaxed molecules, calculated positions (Å). Atoms in no particular order

23
C7H12F2O2
C 0.263 -0.900 -0.041
H 0.091 -1.775 0.590
C 0.849 -1.961 -2.335
H -0.367 1.191 -1.175
C -0.537 0.261 0.525
F -2.273 1.127 2.612
C 0.584 -0.506 -2.605
H 1.804 -2.220 -1.902
C -1.013 1.644 2.565
H -0.066 -0.248 2.564
H 1.370 0.191 -2.353
F -0.633 1.876 3.843
H -1.162 -1.442 -1.624
O -0.366 1.447 -0.249
C -0.115 -1.215 -1.465
H -1.597 -0.006 0.561
H 0.010 -0.254 -3.484
H -1.050 2.595 2.035
H 1.269 1.739 1.129
H 0.453 -2.683 -3.033
C -0.074 0.637 1.926
O 1.231 1.163 1.901
H 1.328 -0.663 0.015

Bonds of each atom but hydrogen, with their lengths:
C1: H2 1.092, C5 1.519, C15 1.507, H23 1.092
C3: C7 1.503, H8 1.080, C15 1.498, H20 1.079
C5: C1 1.519, O14 1.427, H16 1.094, C21 1.523
F6: C9 1.363
C7: C3 1.503, H11 1.080, C15 1.514, H17 1.080
C9: F6 1.363, F12 1.353, H18 1.089, C21 1.518
F12: C9 1.353
O14: H4 0.961, C5 1.427
C15: C1 1.507, C3 1.498, C7 1.514, H13 1.083
C21: C5 1.523, C9 1.518, H10 1.091, O22 1.407
O22: H19 0.964, C21 1.407

SMILES: O[C@@H](CC1CC1)[C@@H](O)C(F)F

Atoms in the order of the SMILES: O14, C5, C1, C15, C7, C3, C21, O22, C9, F6, F12


22
C7H12O3
H 0.957 -4.173 1.178
H 3.003 -0.817 0.094
H 1.296 -0.665 2.188
C 1.391 -2.371 0.988
O 0.520 -3.326 1.341
H -2.468 2.470 0.132
H -2.796 0.688 -1.603
H -0.926 2.623 0.988
C -1.024 0.932 -0.374
C -1.388 2.358 0.038
C -1.716 0.565 -1.686
H -1.506 -0.466 -1.966
H -1.364 1.209 -2.493
H -1.042 3.069 -0.714
O 2.486 -2.627 0.545
O 2.631 0.064 -0.048
H 0.936 1.443 -1.243
H -0.213 -1.024 1.353
C 0.864 -0.984 1.234
C 0.462 0.793 -0.514
C 1.281 -0.015 0.163
H -1.389 0.255 0.400

Bonds of each atom but hydrogen, with their lengths:
C4: O5 1.340, O15 1.209, C19 1.504
O5: H1 0.967, C4 1.340
C9: C10 1.528, C11 1.528, C20 1.499, H22 1.091
C10: H6 1.090, H8 1.089, C9 1.528, H14 1.091
C11: H7 1.090, C9 1.528, H12 1.089, H13 1.091
O15: C4 1.209
O16: H2 0.967, C21 1.369
C19: H3 1.095, C4 1.504, H18 1.084, C21 1.503
C20: C9 1.499, H17 1.086, C21 1.335
C21: O16 1.369, C19 1.503, C20 1.335

Double bonds: C4=O15, C20=C21

SMILES: CC(C)/C=C(/O)CC(=O)O

Atoms in the order of the SMILES: C11, C9, C10, C20, C21, O16, C19, C4, O15, O5


27
C8H16N2O
N 0.021 0.683 1.987
C -0.221 -0.645 1.771
H -2.858 -0.422 -1.249
H 1.806 3.380 0.765
N 2.172 2.621 1.326
C -0.998 -2.369 -0.797
H -1.328 -2.728 0.178
H 3.150 2.821 1.482
C 0.238 -0.530 0.303
H -0.050 1.677 0.102
H -0.128 0.701 -2.140
C 0.551 0.948 0.651
H 0.085 1.225 2.833
C -2.134 -0.177 -0.471
H -2.537 -0.516 0.484
H -1.746 -2.639 -1.543
H 2.582 0.591 1.167
H 2.358 1.356 -0.409
H -0.982 -0.631 -2.918
O -0.643 -1.526 2.476
H 0.679 -0.856 -2.365
C -0.274 -0.380 -2.127
C -0.798 -0.854 -0.773
H -0.067 -2.879 -1.051
H 1.150 -1.106 0.126
H -2.040 0.909 -0.437
C 2.008 1.347 0.630

Bonds of each atom but hydrogen, with their lengths:
N1: C2 1.367, C12 1.462, H13 1.007
C2: N1 1.367, C9 1.542, O20 1.205
N5: H4 1.012, H8 1.010, C27 1.461
C6: H7 1.090, H16 1.090, C23 1.528, H24 1.092
C9: C2 1.542, C12 1.550, C23 1.528, H25 1.093
C12: N1 1.462, C9 1.550, H10 1.093, C27 1.511
C14: H3 1.091, H15 1.091, C23 1.528, H26 1.091
O20: C2 1.205
C22: H11 1.091, H19 1.091, H21 1.092, C23 1.527
C23: C6 1.528, C9 1.528, C14 1.528, C22 1.527
C27: N5 1.461, C12 1.511, H17 1.091, H18 1.096

Double bond: C2=O20

SMILES: CC(C)(C)[C@@H]1C(=O)N[C@H]1CN

Atoms in the order of the SMILES: C22, C23, C14, C6, C9, C2, O20, N1, C12, C27, N5


24
C11H9NO3
O 1.388 3.575 -3.900
C -0.235 -1.322 1.470
C 0.522 0.225 -0.384
C 0.022 -2.557 2.298
H -1.171 1.193 0.527
H 2.224 1.499 -3.061
C 0.587 -0.954 0.474
C -1.222 -3.257 2.620
C 1.493 1.413 -2.274
O -1.304 -0.576 1.845
C -0.429 1.249 -0.251
H 2.220 -0.444 -1.520
O -0.311 4.413 -2.850
H -1.884 -1.123 2.387
N 0.537 3.548 -3.022
H 1.412 -1.627 0.283
H -3.214 -4.218 3.120
C -2.288 -3.750 2.887
H 0.705 -3.219 1.767
H -1.149 3.128 -1.018
H 0.507 -2.265 3.233
C 1.477 0.334 -1.407
C -0.424 2.335 -1.113
C 0.534 2.401 -2.111

Bonds of each atom but hydrogen, with their lengths:
O1: N15 1.223
C2: C4 1.509, C7 1.343, O10 1.356
C3: C7 1.460, C11 1.404, C22 1.404
C4: C2 1.509, C8 1.463, H19 1.089, H21 1.093
C7: C2 1.343, C3 1.460, H16 1.082
C8: C4 1.463, C18 1.204
C9: H6 1.078, C22 1.384, C24 1.387
O10: C2 1.356, H14 0.964
C11: C3 1.404, H5 1.077, C23 1.387
O13: N15 1.223
N15: O1 1.223, O13 1.223, C24 1.465
C18: C8 1.204, H17 1.063
C22: C3 1.404, C9 1.384, H12 1.082
C23: C11 1.387, H20 1.079, C24 1.385
C24: C9 1.387, N15 1.465, C23 1.385

Double bonds: C2=C7, O13=N15
Triple bond: C8#C18
Aromatic bonds: C3:C11, C3:C22, C9:C22, C9:C24, C11:C23, C23:C24

SMILES: C#CC/C(O)=C/c1ccc([N+](=O)[O-])cc1

Atoms in the order of the SMILES: C18, C8, C4, C2, O10, C7, C3, C22, C9, C24, N15, O13, O1, C23, C11


26
C7H16O2S
H 2.564 -1.674 -1.039
H 3.563 -0.309 -0.475
C 2.684 -0.911 -0.269
H -1.666 0.190 -0.014
O 1.587 -0.004 -0.287
H 0.948 0.205 -2.817
H -2.427 2.165 1.421
H -0.828 0.273 -2.976
O 0.354 -1.437 0.933
H 0.103 -0.924 -3.890
H 0.614 1.817 1.204
H -1.537 -1.210 1.774
H -1.226 3.155 2.247
H -0.557 1.222 -0.892
C 0.328 -0.568 -0.169
C 0.041 -0.380 -2.951
C -0.650 0.587 -0.010
H -0.665 -2.720 2.095
H 2.778 -1.388 0.704
H -0.448 0.780 2.125
H -1.413 -2.452 0.506
H -1.357 3.210 0.491
C -0.894 -1.977 1.338
C -0.399 1.418 1.241
S -0.086 -1.618 -1.647
C -1.408 2.551 1.359

Bonds of each atom but hydrogen, with their lengths:
C3: H1 1.091, H2 1.085, O5 1.424, H19 1.088
O5: C3 1.424, C15 1.385
O9: C15 1.404, C23 1.419
C15: O5 1.385, O9 1.404, C17 1.522, S25 1.860
C16: H6 1.088, H8 1.087, H10 1.087, S25 1.803
C17: H4 1.091, H14 1.091, C15 1.522, C24 1.523
C23: O9 1.419, H12 1.092, H18 1.085, H21 1.090
C24: H11 1.089, C17 1.523, H20 1.091, C26 1.522
S25: C15 1.860, C16 1.803
C26: H7 1.091, H13 1.089, H22 1.091, C24 1.522

SMILES: CCCC(OC)(OC)SC

Atoms in the order of the SMILES: C26, C24, C17, C15, O5, C3, O9, C23, S25, C16


19
C7H9ClO2
O -2.934 -0.351 -0.846
C -3.998 -0.016 0.050
C 0.645 -0.402 -1.168
H -4.911 -0.274 -0.473
H 1.280 -0.709 -1.992
H -3.909 -0.584 0.972
C 1.337 0.048 0.024
C -0.684 -0.487 -1.355
H 2.752 0.830 2.079
H -1.069 -0.853 -2.296
C 2.676 0.106 0.070
H 0.743 0.338 0.878
C -1.703 -0.109 -0.358
Cl 4.506 -0.728 1.870
H 3.268 -0.195 -0.788
H -3.976 1.045 0.283
O -1.512 0.354 0.742
C 3.422 0.571 1.266
H 4.070 1.414 1.041

Bonds of each atom but hydrogen, with their lengths:
O1: C2 1.431, C13 1.346
C2: O1 1.431, H4 1.083, H6 1.087, H16 1.087
C3: H5 1.085, C7 1.450, C8 1.345
C7: C3 1.450, C11 1.341, H12 1.080
C8: C3 1.345, H10 1.081, C13 1.475
C11: C7 1.341, H15 1.085, C18 1.484
C13: O1 1.346, C8 1.475, O17 1.209
Cl14: C18 1.796
O17: C13 1.209
C18: H9 1.085, C11 1.484, Cl14 1.796, H19 1.087

Double bonds: C3=C8, C7=C11, C13=O17

SMILES: COC(=O)/C=C\C=C\CCl

Atoms in the order of the SMILES: C2, O1, C13, O17, C8, C3, C7, C11, C18, Cl14